# Computed conformers of NC[C@@H]1CCC[C@@H](Cl)N1 (isolated molecules, atoms numbered as in the SMILES, hydrogens last, ±0.4 kJ/mol)

conformer  shape                                                                        ΔE (kJ/mol)
1          H10-N1-C2-C3 -169°; N1-C2-C3-C4 -180°; C2 on C3 equatorial; Cl8 on C7 axial  0.00
2          H10-N1-C2-C3 49°; N1-C2-C3-C4 -179°; C2 on C3 equatorial; Cl8 on C7 axial    8.43
3          H10-N1-C2-C3 47°; N1-C2-C3-C4 60°; C2 on C3 equatorial; Cl8 on C7 axial      8.59
4          H10-N1-C2-C3 57°; N1-C2-C3-C4 57°; C2 on C3 equatorial; Cl8 on C7 axial      8.64